**Calculated bond lengths and angles (isolated molecules, atoms numbered as in the SMILES, hydrogens last)**

C[C@H]1CO[C@@H](Cl)C1:

{"bond": "C1-C2", "length_angstrom": 1.521}
{"bond": "C2-C3", "length_angstrom": 1.538}
{"bond": "C3-O4", "length_angstrom": 1.432}
{"bond": "O4-C5", "length_angstrom": 1.376}
{"bond": "C5-Cl6", "length_angstrom": 1.831}
{"bond": "C5-C7", "length_angstrom": 1.519}
{"bond": "C7-C2", "length_angstrom": 1.543}

{"angle": "C1-C2-C3", "value_degrees": 112.3}
{"angle": "C1-C2-C7", "value_degrees": 113.7}
{"angle": "C3-C2-C7", "value_degrees": 103.0}
{"angle": "C2-C3-O4", "value_degrees": 106.5}
{"angle": "C3-O4-C5", "value_degrees": 106.9}
{"angle": "O4-C5-Cl6", "value_degrees": 110.7}
{"angle": "O4-C5-C7", "value_degrees": 106.2}
{"angle": "Cl6-C5-C7", "value_degrees": 109.8}
{"angle": "C5-C7-C2", "value_degrees": 103.5}

C#CCCC(=C=O)COC:

{"bond": "C1#C2", "length_angstrom": 1.206}
{"bond": "C2-C3", "length_angstrom": 1.460}
{"bond": "C3-C4", "length_angstrom": 1.537}
{"bond": "C4-C5", "length_angstrom": 1.508}
{"bond": "C5=C6", "length_angstrom": 1.316}
{"bond": "C6=O7", "length_angstrom": 1.163}
{"bond": "C5-C8", "length_angstrom": 1.506}
{"bond": "C8-O9", "length_angstrom": 1.415}
{"bond": "O9-C10", "length_angstrom": 1.414}

{"angle": "C1-C2-C3", "value_degrees": 177.1}
{"angle": "C2-C3-C4", "value_degrees": 111.4}
{"angle": "C3-C4-C5", "value_degrees": 113.4}
{"angle": "C4-C5-C6", "value_degrees": 120.7}
{"angle": "C4-C5-C8", "value_degrees": 120.6}
{"angle": "C6-C5-C8", "value_degrees": 118.6}
{"angle": "C5-C6-O7", "value_degrees": 178.2}
{"angle": "C5-C8-O9", "value_degrees": 113.7}
{"angle": "C8-O9-C10", "value_degrees": 112.4}

CC(=O)O[C@H](COc1ccccc1)P(C)C:

{"bond": "C1-C2", "length_angstrom": 1.499}
{"bond": "C2=O3", "length_angstrom": 1.203}
{"bond": "C2-O4", "length_angstrom": 1.350}
{"bond": "O4-C5", "length_angstrom": 1.438}
{"bond": "C5-C6", "length_angstrom": 1.508}
{"bond": "C6-O7", "length_angstrom": 1.415}
{"bond": "O7-C8", "length_angstrom": 1.362}
{"bond": "C8:C9", "length_angstrom": 1.396}
{"bond": "C9:C10", "length_angstrom": 1.384}
{"bond": "C10:C11", "length_angstrom": 1.395}
{"bond": "C11:C12", "length_angstrom": 1.386}
{"bond": "C12:C13", "length_angstrom": 1.395}
{"bond": "C5-P14", "length_angstrom": 1.857}
{"bond": "P14-C15", "length_angstrom": 1.837}
{"bond": "P14-C16", "length_angstrom": 1.832}
{"bond": "C13:C8", "length_angstrom": 1.392}

{"angle": "C1-C2-O3", "value_degrees": 125.5}
{"angle": "C1-C2-O4", "value_degrees": 110.3}
{"angle": "O3-C2-O4", "value_degrees": 124.2}
{"angle": "C2-O4-C5", "value_degrees": 117.0}
{"angle": "O4-C5-C6", "value_degrees": 107.2}
{"angle": "O4-C5-P14", "value_degrees": 112.8}
{"angle": "C6-C5-P14", "value_degrees": 111.6}
{"angle": "C5-C6-O7", "value_degrees": 107.3}
{"angle": "C6-O7-C8", "value_degrees": 117.3}
{"angle": "O7-C8-C9", "value_degrees": 115.5}
{"angle": "O7-C8-C13", "value_degrees": 124.3}
{"angle": "C9-C8-C13", "value_degrees": 120.1}
{"angle": "C8-C9-C10", "value_degrees": 119.9}
{"angle": "C9-C10-C11", "value_degrees": 120.5}

CN(O)c1ccccc1NC(=O)C[P@](CO)n1ccnc1:

{"bond": "C1-N2", "length_angstrom": 1.458}
{"bond": "N2-O3", "length_angstrom": 1.430}
{"bond": "N2-C4", "length_angstrom": 1.438}
{"bond": "C4:C5", "length_angstrom": 1.388}
{"bond": "C5:C6", "length_angstrom": 1.389}
{"bond": "C6:C7", "length_angstrom": 1.391}
{"bond": "C7:C8", "length_angstrom": 1.390}
{"bond": "C8:C9", "length_angstrom": 1.395}
{"bond": "C9-N10", "length_angstrom": 1.409}
{"bond": "N10-C11", "length_angstrom": 1.352}
{"bond": "C11=O12", "length_angstrom": 1.228}
{"bond": "C11-C13", "length_angstrom": 1.508}
{"bond": "C13-P14", "length_angstrom": 1.854}
{"bond": "P14-C15", "length_angstrom": 1.848}
{"bond": "C15-O16", "length_angstrom": 1.407}
{"bond": "P14-N17", "length_angstrom": 1.738}
{"bond": "N17:C18", "length_angstrom": 1.389}
{"bond": "C18:C19", "length_angstrom": 1.360}
{"bond": "C19:N20", "length_angstrom": 1.380}
{"bond": "N20:C21", "length_angstrom": 1.311}
{"bond": "C9:C4", "length_angstrom": 1.401}
{"bond": "C21:N17", "length_angstrom": 1.372}

{"angle": "C1-N2-O3", "value_degrees": 105.7}
{"angle": "C1-N2-C4", "value_degrees": 111.4}
{"angle": "O3-N2-C4", "value_degrees": 108.7}
{"angle": "N2-C4-C5", "value_degrees": 122.6}
{"angle": "N2-C4-C9", "value_degrees": 117.2}
{"angle": "C5-C4-C9", "value_degrees": 120.1}
{"angle": "C4-C5-C6", "value_degrees": 120.0}
{"angle": "C5-C6-C7", "value_degrees": 119.7}
{"angle": "C6-C7-C8", "value_degrees": 121.0}
{"angle": "C7-C8-C9", "value_degrees": 119.2}
{"angle": "C8-C9-N10", "value_degrees": 124.2}
{"angle": "C8-C9-C4", "value_degrees": 119.9}
{"angle": "N10-C9-C4", "value_degrees": 115.8}
{"angle": "C9-N10-C11", "value_degrees": 127.7}